Geometry and vibrations of CN(C)COC(=O)CCl, C5H10ClNO2 (calculated, isolated molecules, Å, at the energy minimum):

19
CN(C)COC(=O)CCl
C -0.538 1.402 -1.723
O -0.394 -2.714 0.690
C 0.312 -0.658 -0.846
H -1.044 1.776 -0.826
C -1.183 -1.344 2.487
H -2.073 -0.728 2.397
H -0.225 2.253 -2.324
C -0.585 -1.606 1.125
H -1.245 0.812 -2.303
C 1.625 1.333 -0.656
O -0.324 -0.479 0.472
H 1.945 2.192 -1.243
H 2.490 0.697 -0.477
H 1.246 1.689 0.308
H 1.208 -1.253 -0.687
H -1.411 -2.292 2.957
N 0.626 0.591 -1.408
Cl -0.034 -0.469 3.526
H -0.393 -1.202 -1.470

Harmonic vibrations (cm^-1): 12, 40, 61, 115, 168, 222, 232, 246, 253, 375, 415, 450, 551, 586, 705, 816, 853, 897, 956, 975, 1042, 1078, 1119, 1126, 1171, 1194, 1237, 1288, 1328, 1364, 1366, 1423, 1447, 1472, 1476, 1490, 1503, 1510, 1514, 1532, 1786, 2995, 2999, 3084, 3087, 3088, 3107, 3127, 3130, 3150, 3188
Zero-point energy: 4.237 eV
Entropy at 298.15 K (vibrations below 60 cm^-1 counted as 60): 430.1 J/(mol K)
Rotational constants (GHz): 2.136, 0.737, 0.625